Bond lengths and angles, computed (gas phase, atoms numbered as in the SMILES, hydrogens last)

**CO/C=C/C[C@@H]1CO1**

bond    length (Å)
C1-O2   1.414
O2-C3   1.354
C3=C4   1.335
C4-C5   1.499
C5-C6   1.503
C6-C7   1.460
C7-O8   1.431
O8-C6   1.431
C1-H9   1.085
C1-H10  1.091
C1-H11  1.091
C3-H12  1.082
C4-H13  1.081
C5-H14  1.093
C5-H15  1.092
C6-H16  1.085
C7-H17  1.083
C7-H18  1.082

angle     value (degrees)
C1-O2-C3  115.5
O2-C3-C4  127.9
C3-C4-C5  121.7
C4-C5-C6  111.4
C5-C6-C7  121.9
C5-C6-O8  115.4
C7-C6-O8  59.3
C6-C7-O8  59.3
C7-O8-C6  61.3

**CO/C=C\C[C@@H]1CO1**

bond    length (Å)
C1-O2   1.416
O2-C3   1.362
C3=C4   1.332
C4-C5   1.497
C5-C6   1.503
C6-C7   1.460
C7-O8   1.431
O8-C6   1.431
C1-H9   1.091
C1-H10  1.091
C1-H11  1.085
C3-H12  1.084
C4-H13  1.081
C5-H14  1.092
C5-H15  1.090
C6-H16  1.085
C7-H17  1.082
C7-H18  1.083

angle     value (degrees)
C1-O2-C3  113.8
O2-C3-C4  122.3
C3-C4-C5  124.4
C4-C5-C6  111.2
C5-C6-C7  122.0
C5-C6-O8  115.6
C7-C6-O8  59.3
C6-C7-O8  59.3
C7-O8-C6  61.3